## Calculated reaction thermochemistry (gas phase, 298.15 K, ±0.5 kcal/mol)

reaction: type, reaction enthalpy (kcal/mol), ΔG (kcal/mol)
CC(N)(O)CO = CC(N)=CO + O: loss of water, 12.6, 0.9
CC(N)(O)CO + C = CC + NC(O)CO: exchange of groups with methane, 8.4, 7.5